Computed enthalpies of isomers (gas phase, 298.15 K):

**C13H14O2 (±1 kJ/mol)**

{"isomer": "OC/C=C/C=C/C=C\\Oc1ccccc1", "enthalpy_above_the_lowest_of_these_kj_per_mol": 0}
{"isomer": "OC/C=C/C=C/C=C/Oc1ccccc1", "enthalpy_above_the_lowest_of_these_kj_per_mol": 2}
{"isomer": "OC/C=C/C=C\\C=C/Oc1ccccc1", "enthalpy_above_the_lowest_of_these_kj_per_mol": 6}
{"isomer": "OC/C=C/C=C\\C=C\\Oc1ccccc1", "enthalpy_above_the_lowest_of_these_kj_per_mol": 7}

**C13H22N4O2 (±1.2 kJ/mol)**

{"isomer": "CCO/C=C/C[C@@H](C)[C@H]1CN[C@H](Oc2nc[nH]n2)C1", "enthalpy_above_the_lowest_of_these_kj_per_mol": 0}
{"isomer": "CCO/C=C/C[C@@H](C)[C@@H]1CN[C@@H](Oc2nc[nH]n2)C1", "enthalpy_above_the_lowest_of_these_kj_per_mol": 2}
{"isomer": "CCO/C=C/C[C@@H](C)[C@@H]1CN[C@H](Oc2nc[nH]n2)C1", "enthalpy_above_the_lowest_of_these_kj_per_mol": 6}
{"isomer": "CCO/C=C/C[C@@H](C)[C@H]1CN[C@@H](Oc2nc[nH]n2)C1", "enthalpy_above_the_lowest_of_these_kj_per_mol": 8}

**C19H26O2SSi (±4 kJ/mol)**

{"isomer": "C[Si](C)(C)[C@@H]1CCCCc2c(S(C)(=O)=O)cc3ccccc3c21", "enthalpy_above_the_lowest_of_these_kj_per_mol": 0}
{"isomer": "COc1ccccc1Cc1ccc(SCCO)c([Si](C)(C)C)c1", "enthalpy_above_the_lowest_of_these_kj_per_mol": 48}

**C8H13N3 (±2 kJ/mol)**

{"isomer": "CC(C)(C)c1nccc(N)n1", "enthalpy_above_the_lowest_of_these_kj_per_mol": 0}
{"isomer": "CCc1nccc(N(C)C)n1", "enthalpy_above_the_lowest_of_these_kj_per_mol": 65}
{"isomer": "CNc1ccncc1N(C)C", "enthalpy_above_the_lowest_of_these_kj_per_mol": 124}